## Geometry (computed, gas phase, Å, at the energy minimum)

### CC(=O)Oc1cccc(CB(O)O)c1, C9H11BO4

Rotational constants (GHz): 1.008, 0.460, 0.341

25
CC(=O)Oc1cccc(CB(O)O)c1
C -0.67 -0.05 1.25
H 1.50 0.29 -1.14
O -0.63 1.09 2.04
H -0.80 -3.40 1.57
O 1.78 0.18 -2.06
O 1.32 1.71 1.08
H 0.25 2.76 3.81
C 0.44 1.92 1.87
C 0.33 3.10 2.78
H 1.20 3.73 2.66
C -0.70 -1.09 -0.92
C -0.73 -2.33 -0.29
C -0.71 -1.28 1.88
H 2.09 -0.27 -4.36
H -1.28 -0.23 -2.79
C -0.55 -0.95 -2.41
H -0.58 3.66 2.55
H -0.68 1.04 -0.59
H -0.78 -1.89 -2.91
H -0.71 -1.33 2.96
H -0.74 -3.23 -0.89
O 1.22 -0.63 -4.17
C -0.70 0.06 -0.13
C -0.76 -2.42 1.09
B 0.88 -0.45 -2.87

### CC(=O)Oc1cccc(CC=O)c1, C10H10O3

Rotational constants (GHz): 1.455, 0.441, 0.364

23
CC(=O)Oc1cccc(CC=O)c1
C 0.80 1.92 -2.82
C -0.52 0.13 -0.29
H -1.23 1.64 -2.32
C 0.66 -1.16 -1.94
O 0.33 1.31 2.24
O -0.64 -0.72 1.97
H -1.99 0.21 3.98
H 1.56 -2.97 -1.26
H 0.80 -2.66 1.10
C -0.39 1.02 -2.64
C -0.18 -0.82 0.66
C 0.98 -2.10 -0.98
C 0.56 -1.94 0.33
H -0.66 1.22 4.61
C -0.10 -0.03 -1.60
H 1.18 2.39 -1.89
C -0.91 0.32 4.05
O 1.35 2.12 -3.87
H -1.10 1.00 -0.00
H -0.52 -0.56 4.57
H 0.99 -1.28 -2.97
C -0.32 0.40 2.68
H -0.63 0.58 -3.61